Bond dissociation enthalpy by substituent, computed (gas phase, 298.15 K, ±0.02 eV)

substituent	molecule	product	bond dissociation enthalpy (eV)
isopropyl	CSc1cc(C(C)C)[nH]n1	CSc1[c]c(C(C)C)[nH]n1 + [H]	5.239
methoxycarbonyl	COC(=O)c1cc(SC)n[nH]1	COC(=O)c1[c]c(SC)n[nH]1 + [H]	5.288
hydroxymethyl	CSc1cc(CO)[nH]n1	CSc1[c]c(CO)[nH]n1 + [H]	5.252
methoxy	COc1cc(SC)n[nH]1	COc1[c]c(SC)n[nH]1 + [H]	5.267
cyano	CSc1cc(C#N)[nH]n1	CSc1[c]c(C#N)[nH]n1 + [H]	5.307

substituent	molecule	product	bond dissociation enthalpy (eV)
acetyl	CC(=O)c1ccc(P(C)C)cc1	CC(=O)c1[c]cc(P(C)C)cc1 + [H]	4.829
H	CP(C)c1ccccc1 (dimethylphosphinobenzene)	CP(C)c1c[c]ccc1 + [H]	4.863
cyano	CP(C)c1ccc(C#N)cc1	CP(C)c1c[c]c(C#N)cc1 + [H]	4.936
2-oxopropyl	CC(=O)Cc1ccc(P(C)C)cc1	CC(=O)Cc1[c]cc(P(C)C)cc1 + [H]	4.880
nitro	CP(C)c1ccc([N+](=O)[O-])cc1	CP(C)c1c[c]c([N+](=O)[O-])cc1 + [H]	4.992